# Computed tautomers (isolated molecules, 298.15 K, ±1.5 kJ/mol)

| tautomer A | tautomer B | ΔH (A to B) (kJ/mol) | ΔG (A to B) (kJ/mol) |
| --- | --- | --- | --- |
| C#Cc1csc(=S)[nH]1 | C#Cc1csc(S)n1 | 12.1 | 10.0 |
| C#CC1=NC(=O)CS1 | C#Cc1nc(O)cs1 | -8.7 | -6.8 |
| C#CC1=NC(=S)CS1 | C#Cc1nc(S)cs1 | -43.6 | -44.9 |
| C=Cc1csc(=N)[nH]1 | C=Cc1csc(N)n1 | -45.7 | -43.9 |
| C=CC1=NC(=O)CS1 | C=Cc1nc(O)cs1 | 1.3 | 3.3 |
| C=C(O)c1csc(C)n1 | CC(=O)c1csc(C)n1 | -44.4 | -47.6 |
| C=C1NC(C(C)=O)=CS1 | CC(=O)c1csc(C)n1 | -85.4 | -85.1 |
| C=C1NC(C(=C)O)=CS1 | CC(=O)c1csc(C)n1 | -146.3 | -151.0 |